Bond strengths (calculated, gas phase, 298.15 K, some bonds left out, from a machine-learned potential, ±0.02 eV):

OCCc1ncc2cc(OC(F)(F)F)ncc2n1

bond	radicals formed	bond dissociation enthalpy (eV)
C-C	[CH2]O + [CH2]c1ncc2cc(OC(F)(F)F)ncc2n1	3.398
C-O	[O]c1cc2cnc(CCO)nc2cn1 + F[C](F)F	3.581
C-H	OC[CH]c1ncc2cc(OC(F)(F)F)ncc2n1 + hydrogen atom ([H])	3.901
C-H	O[CH]Cc1ncc2cc(OC(F)(F)F)ncc2n1 + hydrogen atom ([H])	4.104
C-O	hydroxyl radical ([OH]) + [CH2]Cc1ncc2cc(OC(F)(F)F)ncc2n1	4.182
C-H	OCCc1n[c]c2cc(OC(F)(F)F)ncc2n1 + hydrogen atom ([H])	4.571
C-C	[CH2]CO + FC(F)(F)Oc1cc2cn[c]nc2cn1	4.584
O-H	[O]CCc1ncc2cc(OC(F)(F)F)ncc2n1 + hydrogen atom ([H])	4.658
C-O	OCCc1ncc2c[c]ncc2n1 + [O]C(F)(F)F	4.745
C-H	OCCc1ncc2cc(OC(F)(F)F)n[c]c2n1 + hydrogen atom ([H])	4.752
C-H	OCCc1ncc2[c]c(OC(F)(F)F)ncc2n1 + hydrogen atom ([H])	4.981
C-F	OCCc1ncc2cc(O[C](F)F)ncc2n1 + fluorine atom ([F])	5.483

C=CC(C)C(=O)O

bond	radicals formed	bond dissociation enthalpy (eV)
C-C	C=C[CH]C(=O)O + methyl radical ([CH3])	3.049
C-C	C=C[CH]C + O=[C]O	3.292
C-H	C=C[C](C)C(=O)O + hydrogen atom ([H])	3.425
C-C	vinyl radical ([CH]=C) + C[CH]C(=O)O	3.986
C-H	[CH2]C(C=C)C(=O)O + hydrogen atom ([H])	4.443
C-H	C=[C]C(C)C(=O)O + hydrogen atom ([H])	4.718
C-O	C=CC(C)[C]=O + hydroxyl radical ([OH])	4.718
O-H	C=CC(C)C([O])=O + hydrogen atom ([H])	4.739
C-H	[CH]=CC(C)C(=O)O + hydrogen atom ([H])	4.820

CC(=O)OCC(N)CC(C)C

bond	radicals formed	bond dissociation enthalpy (eV)
C-C	CC(=O)OC[CH]N + [CH2]C(C)C	3.477
C-C	[CH2]OC(C)=O + CC(C)C[CH]N	3.607
C-N	CC(=O)OC[CH]CC(C)C + amino radical ([NH2])	3.745
C-C	C[CH]CC(N)COC(C)=O + methyl radical ([CH3])	3.812
C-C	[CH2]C(N)COC(C)=O + isopropyl radical (C[CH]C)	3.822
C-O	CC([O])=O + [CH2]C(N)CC(C)C	3.914
C-H	CC(=O)OC[C](N)CC(C)C + hydrogen atom ([H])	3.929
C-C	methyl radical ([CH3]) + CC(C)CC(N)CO[C]=O	4.076
C-H	C[C](C)CC(N)COC(C)=O + hydrogen atom ([H])	4.183
C-H	[CH2]C(=O)OCC(N)CC(C)C + hydrogen atom ([H])	4.272
C-H	CC(=O)O[CH]C(N)CC(C)C + hydrogen atom ([H])	4.308
C-H	CC(=O)OCC(N)[CH]C(C)C + hydrogen atom ([H])	4.315
C-O	acetyl radical (C[C]=O) + CC(C)CC(N)C[O]	4.318
N-H	CC(=O)OCC([NH])CC(C)C + hydrogen atom ([H])	4.410
C-H	[CH2]C(C)CC(N)COC(C)=O + hydrogen atom ([H])	4.420

S=C(NBr)NC1CC1

bond	radicals formed	bond dissociation enthalpy (eV)
Br-N	[NH]C(=S)NC1CC1 + bromine atom ([Br])	1.839
C-N	S=[C]NC1CC1 + [NH]Br	3.472
N-H	S=C([N]Br)NC1CC1 + hydrogen atom ([H])	3.871
C-N	[NH]C(=S)NBr + [CH]1CC1	4.022
N-H	S=C([N]C1CC1)NBr + hydrogen atom ([H])	4.146
C-H	S=C(NBr)N[C]1CC1 + hydrogen atom ([H])	4.470
C-H	S=C(NBr)NC1[CH]C1 + hydrogen atom ([H])	4.730

C(#CC(Nc1ncc[nH]1)C1CC1)c1cccc2c[nH]cc12

bond	radicals formed	bond dissociation enthalpy (eV)
C-N	C(#Cc1cccc2c[nH]cc12)[CH]C1CC1 + [NH]c1ncc[nH]1	2.204
C-H	C(#Cc1cccc2c[nH]cc12)[C](Nc1ncc[nH]1)C1CC1 + hydrogen atom ([H])	3.316
C-C	C(#Cc1cccc2c[nH]cc12)[CH]Nc1ncc[nH]1 + [CH]1CC1	3.367
N-H	C(#CC(NC1=NC=C[N]1)C1CC1)c1cccc2c[nH]cc12 + hydrogen atom ([H])	3.496
N-H	C(#CC(Nc1ncc[nH]1)C1CC1)c1cccc2c1=C[N]C=2 + hydrogen atom ([H])	3.567
N-H	C(#CC([N]c1ncc[nH]1)C1CC1)c1cccc2c[nH]cc12 + hydrogen atom ([H])	3.705
C-H	C(#CC(Nc1ncc[nH]1)[C]1CC1)c1cccc2c[nH]cc12 + hydrogen atom ([H])	4.691
C-C	[C]#Cc1cccc2c[nH]cc12 + [CH](Nc1ncc[nH]1)C1CC1	4.749
C-H	C(#CC(Nc1ncc[nH]1)C1[CH]C1)c1cccc2c[nH]cc12 + hydrogen atom ([H])	4.757
C-N	[NH]C(C#Cc1cccc2c[nH]cc12)C1CC1 + [c]1ncc[nH]1	4.762
C-H	C(#CC(Nc1ncc[nH]1)C1CC1)c1cc[c]c2c[nH]cc12 + hydrogen atom ([H])	4.886
C-H	C(#CC(Nc1ncc[nH]1)C1CC1)c1c[c]cc2c[nH]cc12 + hydrogen atom ([H])	4.890
C-H	C(#CC(Nc1ncc[nH]1)C1CC1)c1[c]ccc2c[nH]cc12 + hydrogen atom ([H])	4.930
C-H	C(#CC(Nc1ncc[nH]1)C1CC1)c1cccc2c[nH][c]c12 + hydrogen atom ([H])	4.938
C-H	C(#CC(Nc1ncc[nH]1)C1CC1)c1cccc2[c][nH]cc12 + hydrogen atom ([H])	5.066
C-H	C(#CC(Nc1n[c]c[nH]1)C1CC1)c1cccc2c[nH]cc12 + hydrogen atom ([H])	5.088
C-H	C(#CC(Nc1nc[c][nH]1)C1CC1)c1cccc2c[nH]cc12 + hydrogen atom ([H])	5.216
C-C	[C]#CC(Nc1ncc[nH]1)C1CC1 + [c]1cccc2c[nH]cc12	6.226

N#Cc1ccc(Cl)o1

bond	radicals formed	bond dissociation enthalpy (eV)
C-Cl	N#Cc1cc[c]o1 + chlorine atom ([Cl])	4.373
C-H	N#Cc1[c]cc(Cl)o1 + hydrogen atom ([H])	5.250
C-H	N#Cc1c[c]c(Cl)o1 + hydrogen atom ([H])	5.289
C-C	[C]#N + Clc1cc[c]o1	6.001

CSC1CC(C#N)CCC1=O

bond	radicals formed	bond dissociation enthalpy (eV)
C-S	C[S] + N#CC1C[CH]C(=O)CC1	2.838
C-S	methyl radical ([CH3]) + N#CC1CCC(=O)C([S])C1	3.281
C-H	CS[C]1CC(C#N)CCC1=O + hydrogen atom ([H])	3.632
C-H	CSC1C[C](C#N)CCC1=O + hydrogen atom ([H])	3.953
C-H	CSC1CC(C#N)C[CH]C1=O + hydrogen atom ([H])	3.986
C-H	[CH2]SC1CC(C#N)CCC1=O + hydrogen atom ([H])	4.111
C-H	CSC1[CH]C(C#N)CCC1=O + hydrogen atom ([H])	4.293
C-H	CSC1CC(C#N)[CH]CC1=O + hydrogen atom ([H])	4.328
C-C	CSC1C[CH]CCC1=O + [C]#N	5.169

NC(=O)C(N)C(=O)NCC=O

bond	radicals formed	bond dissociation enthalpy (eV)
C-C	[CH2]NC(=O)C(N)C(N)=O + formyl radical ([CH]=O)	3.301
C-C	N[CH]C(N)=O + O=[C]NCC=O	3.304
C-H	N[C](C(N)=O)C(=O)NCC=O + hydrogen atom ([H])	3.422
C-C	N[C]=O + N[CH]C(=O)NCC=O	3.422
C-H	NC(=O)C(N)C(=O)N[CH]C=O + hydrogen atom ([H])	3.499
C-N	NC(=O)[CH]C(=O)NCC=O + amino radical ([NH2])	3.611
C-H	NC(=O)C(N)C(=O)NC[C]=O + hydrogen atom ([H])	3.917
C-N	[NH]C(=O)C(N)C(N)=O + [CH2]C=O	3.952
N-H	[NH]C(C(N)=O)C(=O)NCC=O + hydrogen atom ([H])	4.396
C-N	NC(=O)C(N)[C]=O + [NH]CC=O	4.538
C-N	amino radical ([NH2]) + NC([C]=O)C(=O)NCC=O	4.590
N-H	[NH]C(=O)C(N)C(=O)NCC=O + hydrogen atom ([H])	4.945
N-H	NC(=O)C(N)C(=O)[N]CC=O + hydrogen atom ([H])	4.950